Conformers (calculated, isolated molecules, atoms numbered as in the SMILES, hydrogens last, from a machine-learned potential, ±0.1 kcal/mol)

**COc1ccc(N(C(=O)O)c2cccs2)cc1**

conformer	shape	ΔE (kcal/mol)
1	C1-O2-C3-C4 0°; C5-C6-N7-C8 89°; C6-N7-C8-O9 -179°; N7-C8-O10-H23 180°; C6-N7-C11-C12 -2°	0.00
2	C1-O2-C3-C4 180°; C5-C6-N7-C8 -94°; C6-N7-C8-O9 -180°; N7-C8-O10-H23 180°; C6-N7-C11-C12 179°	1.06

**C[C@](CO)(CC#N)c1ncc([C@](C)(N)O/C=N/O)nn1**

conformer	shape	ΔE (kcal/mol)
1	C1-C2-C3-O4 -62°; C2-C3-O4-H26 -176°; C1-C2-C5-C6 -171°; C1-C2-C8-N9 -113°; C10-C11-C12-C13 -161°; hydrogen bond O18-H···N7 2.00 Å	0.00
2	C1-C2-C3-O4 -179°; C2-C3-O4-H26 -75°; C1-C2-C5-C6 55°; C1-C2-C8-N9 63°; C10-C11-C12-C13 -154°; hydrogen bond O4-H···N20 2.16 Å; hydrogen bond N14-H···N17 2.29 Å	1.41
3	C1-C2-C3-O4 55°; C2-C3-O4-H26 70°; C1-C2-C5-C6 -175°; C1-C2-C8-N9 70°; C10-C11-C12-C13 110°; hydrogen bond O4-H···N20 2.09 Å; hydrogen bond N14-H···N17 2.30 Å	1.84
4	C1-C2-C3-O4 -168°; C2-C3-O4-H26 -66°; C1-C2-C5-C6 -164°; C1-C2-C8-N9 -134°; C10-C11-C12-C13 -7°; hydrogen bond O4-H···N9 2.18 Å	2.78
5	C1-C2-C3-O4 54°; C2-C3-O4-H26 69°; C1-C2-C5-C6 59°; C1-C2-C8-N9 -109°; C10-C11-C12-C13 -149°; hydrogen bond O4-H···N9 2.10 Å; hydrogen bond N14-H···N17 2.28 Å	3.38

**C[C@](CO)(CC#N)c1ncc([C@@](C)(N)O/C=N\O)nn1**

conformer	shape	ΔE (kcal/mol)
1	C1-C2-C3-O4 -171°; C2-C3-O4-H26 -69°; C1-C2-C5-C6 -162°; C1-C2-C8-N9 56°; C10-C11-C12-C13 105°; hydrogen bond O4-H···N20 2.20 Å	0.00
2	C1-C2-C3-O4 54°; C2-C3-O4-H26 69°; C1-C2-C5-C6 -174°; C1-C2-C8-N9 71°; C10-C11-C12-C13 48°; hydrogen bond O4-H···N20 2.10 Å	0.04
3	C1-C2-C3-O4 48°; C2-C3-O4-H26 55°; C1-C2-C5-C6 59°; C1-C2-C8-N9 -77°; C10-C11-C12-C13 -102°; hydrogen bond O4-H···N9 2.04 Å; hydrogen bond N14-H···O18 2.05 Å	1.05
4	C1-C2-C3-O4 -61°; C2-C3-O4-H26 77°; C1-C2-C5-C6 -60°; C1-C2-C8-N9 -14°; C10-C11-C12-C13 106°	1.52
5	C1-C2-C3-O4 -63°; C2-C3-O4-H26 -174°; C1-C2-C5-C6 -178°; C1-C2-C8-N9 -104°; C10-C11-C12-C13 -102°; hydrogen bond N14-H···O18 2.05 Å	1.67

**C#Cc1cscc1C=O**

conformer	shape	ΔE (kcal/mol)
1	C6-C7-C8-O9 1°	0.00
2	C6-C7-C8-O9 -180°	1.61

13
C#Cc1cscc1C=O conformer 1, 0.00 kcal/mol
C 2.19 -1.11 -1.49
C 1.13 -0.67 -1.11
C -0.11 -0.15 -0.64
C -1.23 -0.03 -1.43
S -2.54 0.63 -0.55
C -1.62 0.76 0.87
C -0.34 0.31 0.70
C 0.67 0.30 1.77
O 0.45 0.69 2.90
H 3.12 -1.50 -1.83
H -1.33 -0.29 -2.46
H -2.04 1.15 1.78
H 1.66 -0.08 1.48

13
C#Cc1cscc1C=O conformer 2, 1.61 kcal/mol
C 1.37 -2.27 1.21
C 0.62 -1.47 0.70
C -0.31 -0.57 0.11
C -1.60 -0.91 -0.17
S -2.47 0.37 -0.89
C -1.12 1.40 -0.83
C -0.03 0.78 -0.28
C 1.25 1.50 -0.14
O 2.26 1.03 0.34
H 2.06 -2.94 1.65
H -2.07 -1.86 0.01
H -1.18 2.41 -1.20
H 1.22 2.54 -0.50

**C[C@H](c1c[nH]cn1)C1CCCCC1**

conformer	shape	ΔE (kcal/mol)
1	C1-C2-C3-C4 115°; C1-C2-C8-C9 -179°; C2 on C8 equatorial	0.00
2	C1-C2-C3-C4 -5°; C1-C2-C8-C9 -68°; C2 on C8 equatorial	0.21
3	C1-C2-C3-C4 131°; C1-C2-C8-C9 -172°; C2 on C8 equatorial	0.55
4	C1-C2-C3-C4 112°; C1-C2-C8-C9 -177°	5.91
5	C1-C2-C3-C4 118°; C1-C2-C8-C9 176°	5.91

**Cc1cccc(NC(=O)N(C=O)C2(Cl)CC2)c1NO**

conformer	shape	ΔE (kcal/mol)
1	C5-C6-N7-C8 11°; C6-N7-C8-O9 -8°; N7-C8-N10-C11 -4°; C8-N10-C11-O12 -6°; C8-N10-C13-Cl14 -83°; hydrogen bond N7-H···O12 1.85 Å; hydrogen bond O19-H···O12 2.19 Å	0.00
2	C5-C6-N7-C8 -16°; C6-N7-C8-O9 6°; N7-C8-N10-C11 167°; C8-N10-C11-O12 -171°; C8-N10-C13-Cl14 79°	0.45
3	C5-C6-N7-C8 127°; C6-N7-C8-O9 -6°; N7-C8-N10-C11 -10°; C8-N10-C11-O12 10°; C8-N10-C13-Cl14 83°; hydrogen bond N7-H···O12 1.82 Å; hydrogen bond O19-H···O9 1.88 Å	2.12
4	C5-C6-N7-C8 -10°; C6-N7-C8-O9 2°; N7-C8-N10-C11 -164°; C8-N10-C11-O12 173°; C8-N10-C13-Cl14 -83°	2.85
5	C5-C6-N7-C8 -20°; C6-N7-C8-O9 5°; N7-C8-N10-C11 19°; C8-N10-C11-O12 -11°; C8-N10-C13-Cl14 -84°; hydrogen bond N7-H···O19 2.26 Å; hydrogen bond N7-H···O12 1.87 Å	3.50